One bond to hydrogen stretched or pressed: calculated positions (Å) and forces (eV/Å, ±0.009); atoms in the order of the SMILES, hydrogens last

| molecule | bond | relaxed length (Å) | length (Å) | force on H, away from its neighbour (eV/Å) | energy above the relaxed shape (eV) |
| --- | --- | --- | --- | --- | --- |
| CCc1cccnc1CCl | C4–H16 | 1.08 | 1.30 | -4.13 | 0.54 |

# CCc1cccnc1CCl

atom x y z Fx Fy Fz
C1 -1.00 1.97 1.01 0.01 0.01 0.00
C2 0.31 1.18 1.05 -0.03 0.00 0.06
C3 0.41 0.20 -0.08 0.12 0.29 0.00
C4 0.99 0.56 -1.29 1.41 3.32 -0.37
C5 1.04 -0.34 -2.34 0.11 0.24 -0.08
C6 0.49 -1.60 -2.15 -0.03 -0.01 0.06
N7 -0.08 -1.98 -1.01 0.00 0.01 0.00
C8 -0.12 -1.10 0.00 0.01 -0.07 -0.08
C9 -0.76 -1.61 1.25 -0.02 -0.01 0.01
Cl10 0.48 -2.11 2.46 0.00 0.00 -0.01
H11 -1.06 2.68 1.83 0.00 -0.01 -0.01
H12 -1.08 2.53 0.07 0.00 0.00 0.00
H13 -1.86 1.31 1.07 -0.01 0.00 0.00
H14 0.40 0.66 2.00 -0.01 0.00 -0.01
H15 1.15 1.87 0.98 0.01 -0.01 -0.01
H16 1.50 1.75 -1.42 -1.61 -3.78 0.43
H17 1.49 -0.08 -3.29 0.00 -0.02 0.00
H18 0.50 -2.33 -2.94 0.01 0.01 0.01
H19 -1.37 -0.87 1.75 0.00 0.01 0.00
H20 -1.34 -2.49 1.02 0.02 0.02 0.00